**Bond lengths and angles (computed, isolated molecules, atoms numbered as in the SMILES, hydrogens last)**

C[C@@H](c1ccccc1)[C@@H]1NCO[C@H](N)[C@@H]1/N=N/c1cncnn1

{"bond": "C1-C2", "length_angstrom": 1.529}
{"bond": "C2-C3", "length_angstrom": 1.514}
{"bond": "C3:C4", "length_angstrom": 1.395}
{"bond": "C4:C5", "length_angstrom": 1.391}
{"bond": "C5:C6", "length_angstrom": 1.390}
{"bond": "C6:C7", "length_angstrom": 1.390}
{"bond": "C7:C8", "length_angstrom": 1.391}
{"bond": "C2-C9", "length_angstrom": 1.539}
{"bond": "C9-N10", "length_angstrom": 1.457}
{"bond": "N10-C11", "length_angstrom": 1.436}
{"bond": "C11-O12", "length_angstrom": 1.421}
{"bond": "O12-C13", "length_angstrom": 1.421}
{"bond": "C13-N14", "length_angstrom": 1.425}
{"bond": "C13-C15", "length_angstrom": 1.541}
{"bond": "C15-N16", "length_angstrom": 1.454}
{"bond": "N16=N17", "length_angstrom": 1.245}
{"bond": "N17-C18", "length_angstrom": 1.425}
{"bond": "C18:C19", "length_angstrom": 1.397}
{"bond": "C19:N20", "length_angstrom": 1.319}
{"bond": "N20:C21", "length_angstrom": 1.341}
{"bond": "C21:N22", "length_angstrom": 1.328}
{"bond": "N22:N23", "length_angstrom": 1.334}
{"bond": "C8:C3", "length_angstrom": 1.397}
{"bond": "C15-C9", "length_angstrom": 1.538}
{"bond": "N23:C18", "length_angstrom": 1.323}

{"angle": "C1-C2-C3", "value_degrees": 111.0}
{"angle": "C1-C2-C9", "value_degrees": 109.7}
{"angle": "C3-C2-C9", "value_degrees": 115.2}
{"angle": "C2-C3-C4", "value_degrees": 120.0}
{"angle": "C2-C3-C8", "value_degrees": 121.8}
{"angle": "C4-C3-C8", "value_degrees": 118.1}
{"angle": "C3-C4-C5", "value_degrees": 121.2}
{"angle": "C4-C5-C6", "value_degrees": 120.0}
{"angle": "C5-C6-C7", "value_degrees": 119.4}
{"angle": "C6-C7-C8", "value_degrees": 120.4}
{"angle": "C7-C8-C3", "value_degrees": 120.8}
{"angle": "C2-C9-N10", "value_degrees": 113.2}
{"angle": "C2-C9-C15", "value_degrees": 115.0}
{"angle": "N10-C9-C15", "value_degrees": 110.9}

C[C@@H](c1ccccc1)[C@@H]1O[C@@H]2CCCC[C@@]23[C@@H]1N[C@@H]3/C=N/O

{"bond": "C1-C2", "length_angstrom": 1.531}
{"bond": "C2-C3", "length_angstrom": 1.513}
{"bond": "C3:C4", "length_angstrom": 1.396}
{"bond": "C4:C5", "length_angstrom": 1.392}
{"bond": "C5:C6", "length_angstrom": 1.389}
{"bond": "C6:C7", "length_angstrom": 1.392}
{"bond": "C7:C8", "length_angstrom": 1.390}
{"bond": "C2-C9", "length_angstrom": 1.526}
{"bond": "C9-O10", "length_angstrom": 1.432}
{"bond": "O10-C11", "length_angstrom": 1.418}
{"bond": "C11-C12", "length_angstrom": 1.506}
{"bond": "C12-C13", "length_angstrom": 1.535}
{"bond": "C13-C14", "length_angstrom": 1.533}
{"bond": "C14-C15", "length_angstrom": 1.537}
{"bond": "C15-C16", "length_angstrom": 1.512}
{"bond": "C16-C17", "length_angstrom": 1.553}
{"bond": "C17-N18", "length_angstrom": 1.471}
{"bond": "N18-C19", "length_angstrom": 1.476}
{"bond": "C19-C20", "length_angstrom": 1.487}
{"bond": "C20=N21", "length_angstrom": 1.273}
{"bond": "N21-O22", "length_angstrom": 1.404}
{"bond": "C8:C3", "length_angstrom": 1.398}
{"bond": "C17-C9", "length_angstrom": 1.545}
{"bond": "C16-C11", "length_angstrom": 1.515}
{"bond": "C19-C16", "length_angstrom": 1.567}

{"angle": "C1-C2-C3", "value_degrees": 110.6}
{"angle": "C1-C2-C9", "value_degrees": 109.8}
{"angle": "C3-C2-C9", "value_degrees": 115.5}
{"angle": "C2-C3-C4", "value_degrees": 119.8}
{"angle": "C2-C3-C8", "value_degrees": 121.7}
{"angle": "C4-C3-C8", "value_degrees": 118.4}
{"angle": "C3-C4-C5", "value_degrees": 121.1}
{"angle": "C4-C5-C6", "value_degrees": 119.9}
{"angle": "C5-C6-C7", "value_degrees": 119.5}
{"angle": "C6-C7-C8", "value_degrees": 120.5}
{"angle": "C7-C8-C3", "value_degrees": 120.5}
{"angle": "C2-C9-O10", "value_degrees": 110.8}
{"angle": "C2-C9-C17", "value_degrees": 119.5}
{"angle": "O10-C9-C17", "value_degrees": 106.3}

C[C@@H](c1ccccc1)[C@@H]1O[C@@H]2CCCC[C@@]23[C@H](/C=N/O)N[C@H]13

{"bond": "C1-C2", "length_angstrom": 1.529}
{"bond": "C2-C3", "length_angstrom": 1.508}
{"bond": "C3:C4", "length_angstrom": 1.396}
{"bond": "C4:C5", "length_angstrom": 1.389}
{"bond": "C5:C6", "length_angstrom": 1.392}
{"bond": "C6:C7", "length_angstrom": 1.389}
{"bond": "C7:C8", "length_angstrom": 1.392}
{"bond": "C2-C9", "length_angstrom": 1.530}
{"bond": "C9-O10", "length_angstrom": 1.462}
{"bond": "O10-C11", "length_angstrom": 1.467}
{"bond": "C11-C12", "length_angstrom": 1.513}
{"bond": "C12-C13", "length_angstrom": 1.525}
{"bond": "C13-C14", "length_angstrom": 1.525}
{"bond": "C14-C15", "length_angstrom": 1.526}
{"bond": "C15-C16", "length_angstrom": 1.535}
{"bond": "C16-C17", "length_angstrom": 1.569}
{"bond": "C17-C18", "length_angstrom": 1.484}
{"bond": "C18=N19", "length_angstrom": 1.274}
{"bond": "N19-O20", "length_angstrom": 1.399}
{"bond": "C17-N21", "length_angstrom": 1.515}
{"bond": "N21-C22", "length_angstrom": 1.488}
{"bond": "C8:C3", "length_angstrom": 1.393}
{"bond": "C22-C9", "length_angstrom": 1.521}
{"bond": "C16-C11", "length_angstrom": 1.518}
{"bond": "C22-C16", "length_angstrom": 1.514}

{"angle": "C1-C2-C3", "value_degrees": 112.1}
{"angle": "C1-C2-C9", "value_degrees": 107.9}
{"angle": "C3-C2-C9", "value_degrees": 112.1}
{"angle": "C2-C3-C4", "value_degrees": 121.2}
{"angle": "C2-C3-C8", "value_degrees": 120.3}
{"angle": "C4-C3-C8", "value_degrees": 118.5}
{"angle": "C3-C4-C5", "value_degrees": 120.8}
{"angle": "C4-C5-C6", "value_degrees": 120.2}
{"angle": "C5-C6-C7", "value_degrees": 119.5}
{"angle": "C6-C7-C8", "value_degrees": 120.0}
{"angle": "C7-C8-C3", "value_degrees": 121.0}
{"angle": "C2-C9-O10", "value_degrees": 114.2}
{"angle": "C2-C9-C22", "value_degrees": 117.8}
{"angle": "O10-C9-C22", "value_degrees": 99.2}

C[C@@H](c1ccccc1)[C@@H]1SCCC[C@@H]1S(N)(=O)=O

{"bond": "C1-C2", "length_angstrom": 1.528}
{"bond": "C2-C3", "length_angstrom": 1.514}
{"bond": "C3:C4", "length_angstrom": 1.397}
{"bond": "C4:C5", "length_angstrom": 1.391}
{"bond": "C5:C6", "length_angstrom": 1.391}
{"bond": "C6:C7", "length_angstrom": 1.390}
{"bond": "C7:C8", "length_angstrom": 1.391}
{"bond": "C2-C9", "length_angstrom": 1.552}
{"bond": "C9-S10", "length_angstrom": 1.820}
{"bond": "S10-C11", "length_angstrom": 1.811}
{"bond": "C11-C12", "length_angstrom": 1.518}
{"bond": "C12-C13", "length_angstrom": 1.525}
{"bond": "C13-C14", "length_angstrom": 1.525}
{"bond": "C14-S15", "length_angstrom": 1.791}
{"bond": "S15-N16", "length_angstrom": 1.648}
{"bond": "S15=O17", "length_angstrom": 1.432}
{"bond": "S15=O18", "length_angstrom": 1.431}
{"bond": "C8:C3", "length_angstrom": 1.396}
{"bond": "C14-C9", "length_angstrom": 1.538}

{"angle": "C1-C2-C3", "value_degrees": 111.7}
{"angle": "C1-C2-C9", "value_degrees": 108.1}
{"angle": "C3-C2-C9", "value_degrees": 116.3}
{"angle": "C2-C3-C4", "value_degrees": 121.6}
{"angle": "C2-C3-C8", "value_degrees": 120.0}
{"angle": "C4-C3-C8", "value_degrees": 118.4}
{"angle": "C3-C4-C5", "value_degrees": 120.8}
{"angle": "C4-C5-C6", "value_degrees": 120.3}
{"angle": "C5-C6-C7", "value_degrees": 119.4}
{"angle": "C6-C7-C8", "value_degrees": 120.1}
{"angle": "C7-C8-C3", "value_degrees": 120.9}
{"angle": "C2-C9-S10", "value_degrees": 115.0}
{"angle": "C2-C9-C14", "value_degrees": 118.7}
{"angle": "S10-C9-C14", "value_degrees": 108.5}

C[C@@H](c1ccccc1)[C@@H]1SCCC[C@H]1S(N)(=O)=O

{"bond": "C1-C2", "length_angstrom": 1.527}
{"bond": "C2-C3", "length_angstrom": 1.517}
{"bond": "C3:C4", "length_angstrom": 1.396}
{"bond": "C4:C5", "length_angstrom": 1.391}
{"bond": "C5:C6", "length_angstrom": 1.390}
{"bond": "C6:C7", "length_angstrom": 1.390}
{"bond": "C7:C8", "length_angstrom": 1.391}
{"bond": "C2-C9", "length_angstrom": 1.550}
{"bond": "C9-S10", "length_angstrom": 1.823}
{"bond": "S10-C11", "length_angstrom": 1.801}
{"bond": "C11-C12", "length_angstrom": 1.516}
{"bond": "C12-C13", "length_angstrom": 1.523}
{"bond": "C13-C14", "length_angstrom": 1.537}
{"bond": "C14-S15", "length_angstrom": 1.803}
{"bond": "S15-N16", "length_angstrom": 1.648}
{"bond": "S15=O17", "length_angstrom": 1.432}
{"bond": "S15=O18", "length_angstrom": 1.432}
{"bond": "C8:C3", "length_angstrom": 1.397}
{"bond": "C14-C9", "length_angstrom": 1.540}

{"angle": "C1-C2-C3", "value_degrees": 113.4}
{"angle": "C1-C2-C9", "value_degrees": 109.3}
{"angle": "C3-C2-C9", "value_degrees": 112.7}
{"angle": "C2-C3-C4", "value_degrees": 121.8}
{"angle": "C2-C3-C8", "value_degrees": 119.9}
{"angle": "C4-C3-C8", "value_degrees": 118.3}
{"angle": "C3-C4-C5", "value_degrees": 120.9}
{"angle": "C4-C5-C6", "value_degrees": 120.3}
{"angle": "C5-C6-C7", "value_degrees": 119.4}
{"angle": "C6-C7-C8", "value_degrees": 120.2}
{"angle": "C7-C8-C3", "value_degrees": 120.9}
{"angle": "C2-C9-S10", "value_degrees": 107.9}
{"angle": "C2-C9-C14", "value_degrees": 117.3}
{"angle": "S10-C9-C14", "value_degrees": 109.4}

C[C@@H](c1ccccc1)[C@H]1SCCC[C@H]1S(N)(=O)=O

{"bond": "C1-C2", "length_angstrom": 1.531}
{"bond": "C2-C3", "length_angstrom": 1.518}
{"bond": "C3:C4", "length_angstrom": 1.394}
{"bond": "C4:C5", "length_angstrom": 1.393}
{"bond": "C5:C6", "length_angstrom": 1.390}
{"bond": "C6:C7", "length_angstrom": 1.392}
{"bond": "C7:C8", "length_angstrom": 1.389}
{"bond": "C2-C9", "length_angstrom": 1.560}
{"bond": "C9-S10", "length_angstrom": 1.822}
{"bond": "S10-C11", "length_angstrom": 1.807}
{"bond": "C11-C12", "length_angstrom": 1.518}
{"bond": "C12-C13", "length_angstrom": 1.524}
{"bond": "C13-C14", "length_angstrom": 1.531}
{"bond": "C14-S15", "length_angstrom": 1.792}
{"bond": "S15-N16", "length_angstrom": 1.640}
{"bond": "S15=O17", "length_angstrom": 1.431}
{"bond": "S15=O18", "length_angstrom": 1.431}
{"bond": "C8:C3", "length_angstrom": 1.398}
{"bond": "C14-C9", "length_angstrom": 1.540}

{"angle": "C1-C2-C3", "value_degrees": 107.9}
{"angle": "C1-C2-C9", "value_degrees": 114.7}
{"angle": "C3-C2-C9", "value_degrees": 110.6}
{"angle": "C2-C3-C4", "value_degrees": 121.1}
{"angle": "C2-C3-C8", "value_degrees": 120.5}
{"angle": "C4-C3-C8", "value_degrees": 118.4}
{"angle": "C3-C4-C5", "value_degrees": 120.8}
{"angle": "C4-C5-C6", "value_degrees": 120.2}
{"angle": "C5-C6-C7", "value_degrees": 119.5}
{"angle": "C6-C7-C8", "value_degrees": 120.1}
{"angle": "C7-C8-C3", "value_degrees": 121.0}
{"angle": "C2-C9-S10", "value_degrees": 116.2}
{"angle": "C2-C9-C14", "value_degrees": 115.9}
{"angle": "S10-C9-C14", "value_degrees": 106.8}